# Heats of reaction (calculated, isolated molecules, 298.15 K, ±3 kJ/mol)

reaction: type, heat of reaction (kJ/mol), Gibbs energy of reaction (kJ/mol), log10 K
CC(=O)NCC(CO)C(F)F + methane (C) ⇌ ethane (CC) + O=CNCC(CO)C(F)F: exchange of groups with methane, 35.9, 35.7, -6.2
CC(=O)NCC(CO)C(F)F + chlorine (ClCl) ⇌ CC(=O)NC(Cl)C(CO)C(F)F + hydrogen chloride (Cl): chlorination of a saturated carbon, -105.7, -105.4, 18.5
CC(=O)NCC(CO)C(F)F + water (O) ⇌ acetic acid (CC(=O)O) + NCC(CO)C(F)F: hydrolysis of the C(=O)-N bond, 31.6, 23.9, -4.2
CC(=O)NCC(CO)C(F)F + chlorine (ClCl) ⇌ CC(=O)NCC(Cl)(CO)C(F)F + hydrogen chloride (Cl): chlorination of a saturated carbon, -130.7, -125.9, 22.0
CC(=O)NCC(CO)C(F)F + methane (C) ⇌ CC(=O)NCC(C)C(F)F + methanol (CO): exchange of groups with methane, 37.3, 23.8, -4.2
CC(=O)NCC(CO)C(F)F ⇌ C=C(CNC(C)=O)C(F)F + water (O): loss of water, 57.1, 6.9, -1.2
CC(=O)NCC(CO)C(F)F ⇌ CC(=O)NCC(C=O)C(F)F + hydrogen ([H][H]): loss of hydrogen from the alcohol, 87.8, 49.6, -8.7
CN=C(CCC(=O)O)OC ⇌ CCC(=NC)OC + carbon dioxide (O=C=O): loss of carbon dioxide, -25.8, -73.2, 12.8
CN=C(CCC(=O)O)OC + chlorine (ClCl) ⇌ CN=C(OC)C(Cl)CC(=O)O + hydrogen chloride (Cl): chlorination of a saturated carbon, -113.7, -111.3, 19.5
CN=C(CCC(=O)O)OC + methanol (CO) ⇌ CN=C(CCC(=O)OC)OC + water (O): esterification with methanol, -20.9, -15.1, 2.7
CN=C(CCC(=O)O)OC + hydrogen ([H][H]) ⇌ CNC(CCC(=O)O)OC: hydrogenation of the C=N bond, -59.2, -23.5, 4.1
CN=C(CCC(=O)O)OC + methane (C) ⇌ acetic acid (CC(=O)O) + CCC(=NC)OC: exchange of groups with methane, 12.2, -1.8, 0.3
CN=C(CCC(=O)O)OC + methane (C) ⇌ CCCC(=NC)OC + formic acid (O=CO): exchange of groups with methane, 41.9, 32.0, -5.6
CN=C(CCC(=O)O)OC + chlorine (ClCl) ⇌ COC(CCC(=O)O)=NCCl + hydrogen chloride (Cl): chlorination of a saturated carbon, -129.5, -125.2, 21.9
CN=C(CCC(=O)O)OC + methylamine (CN) ⇌ CN=C(CCC(=O)NC)OC + water (O): condensation of the acid with methylamine, -29.7, -26.7, 4.7
CC(C)c1ccc2ccc(C(F)(F)F)nc2c1 + nitric acid (O[N+](=O)[O-]) ⇌ CC(C)c1ccc2c([N+](=O)[O-])cc(C(F)(F)F)nc2c1 + water (O): nitration of the aromatic ring with nitric acid, -100.2, -94.3, 16.5
CC(C)c1ccc2ccc(C(F)(F)F)nc2c1 + chlorine (ClCl) ⇌ CC(C)c1ccc2cc(Cl)c(C(F)(F)F)nc2c1 + hydrogen chloride (Cl): chlorination of the aromatic ring, -105.4, -102.4, 17.9
CC(C)c1ccc2ccc(C(F)(F)F)nc2c1 + methane (C) ⇌ propane (CCC) + Cc1ccc2ccc(C(F)(F)F)nc2c1: exchange of groups with methane, 16.0, 6.1, -1.1
CC(C)c1ccc2ccc(C(F)(F)F)nc2c1 + chlorine (ClCl) ⇌ CC(C)c1cc2nc(C(F)(F)F)ccc2cc1Cl + hydrogen chloride (Cl): chlorination of the aromatic ring, -116.1, -113.6, 19.9
CC(C)c1ccc2ccc(C(F)(F)F)nc2c1 + chlorine (ClCl) ⇌ CC(CCl)c1ccc2ccc(C(F)(F)F)nc2c1 + hydrogen chloride (Cl): chlorination of a saturated carbon, -117.8, -115.3, 20.2
CC(C)c1ccc2ccc(C(F)(F)F)nc2c1 + nitric acid (O[N+](=O)[O-]) ⇌ CC(C)c1ccc2ccc(C(F)(F)F)nc2c1[N+](=O)[O-] + water (O): nitration of the aromatic ring with nitric acid, -99.3, -93.8, 16.4
CC(C)c1ccc2ccc(C(F)(F)F)nc2c1 + chlorine (ClCl) ⇌ CC(C)(Cl)c1ccc2ccc(C(F)(F)F)nc2c1 + hydrogen chloride (Cl): chlorination of a saturated carbon, -130.0, -124.4, 21.8
C=CC1CC(S(C)(=O)=O)CCC1C=O + hydrogen bromide (Br) ⇌ CS(=O)(=O)C1CCC(C=O)C(CCBr)C1: addition of hydrogen bromide to the C=C bond, -66.8, -19.0, 3.3
C=CC1CC(S(C)(=O)=O)CCC1C=O + methylamine (CN) ⇌ C=CC1CC(S(C)(=O)=O)CCC1C=NC + water (O): imine formation with methylamine, -21.9, -15.2, 2.7
C=CC1CC(S(C)(=O)=O)CCC1C=O + hydrogen bromide (Br) ⇌ CC(Br)C1CC(S(C)(=O)=O)CCC1C=O: addition of hydrogen bromide to the C=C bond, -81.4, -32.7, 5.7
C=CC1CC(S(C)(=O)=O)CCC1C=O + hydrogen cyanide (C#N) ⇌ C=CC1CC(S(C)(=O)=O)CCC1C(O)C#N: addition of hydrogen cyanide to the carbonyl group, -53.0, -3.6, 0.6
C=CC1CC(S(C)(=O)=O)CCC1C=O + hydrogen ([H][H]) ⇌ CCC1CC(S(C)(=O)=O)CCC1C=O: hydrogenation of the C=C bond, -124.6, -87.8, 15.4
C=CC1CC(S(C)(=O)=O)CCC1C=O + methane (C) ⇌ C=CC1CC(S(C)(=O)=O)CCC1C + formaldehyde (C=O): exchange of groups with methane, 39.3, 35.3, -6.2
C=CC1CC(S(C)(=O)=O)CCC1C=O + chlorine (ClCl) ⇌ C=CC1(Cl)CC(S(C)(=O)=O)CCC1C=O + hydrogen chloride (Cl): chlorination of a saturated carbon, -126.8, -121.4, 21.3
C=CC1CC(S(C)(=O)=O)CCC1C=O + water (O) ⇌ C=CC1CC(S(C)(=O)=O)CCC1C(O)O: hydration of the carbonyl group, -35.5, 16.2, -2.8